Tautomeric equilibria, computed (gas phase, 298.15 K, ±0.02 eV)

tautomer A                       tautomer B                       ΔH (A to B) (eV)  ΔG (A to B) (eV)
C=CC(C=[N+]([O-])O)CCS           C=CC(CCS)C[N+](=O)[O-]           -0.560            -0.550
C=CC(CC=[N+]([O-])O)CS(C)(=O)=O  C=CC(CC[N+](=O)[O-])CS(C)(=O)=O  -0.518            -0.529
C=CCC(CC=C(C)O)C(C)C             C=CCC(CCC(C)=O)C(C)C             -0.457            -0.497
C=CCC(CCC(=C)O)C(C)C             C=CCC(CCC(C)=O)C(C)C             -0.501            -0.527
C=CCC(Cl)CC=[N+]([O-])O          C=CCC(Cl)CC[N+](=O)[O-]          -0.492            -0.475
C=CCCC(C=CO)C1CC1                C=CCCC(CC=O)C1CC1                -0.391            -0.347
C=CCCC(CN)CC(=N)O                C=CCCC(CN)CC(N)=O                -0.590            -0.626
C=CCCC(C=C(N)O)CN                C=CCCC(CN)CC(N)=O                -0.885            -0.906